Computed conformers (gas phase, atoms numbered as in the SMILES, hydrogens last, ±0.004 eV)

CC(=O)O[C@H]1CCC[C@@H](c2ccccc2)C1:

conformer: shape | ΔE (eV)
1: C1-C2-O4-C5 179°; C2-O4-C5-C6 82°; C8-C9-C10-C11 62°; O4 on C5 equatorial; C10 on C9 equatorial | 0.000
2: C1-C2-O4-C5 179°; C2-O4-C5-C6 155°; C8-C9-C10-C11 61°; O4 on C5 equatorial; C10 on C9 equatorial | 0.001
3: C1-C2-O4-C5 -180°; C2-O4-C5-C6 -64°; C8-C9-C10-C11 -115°; O4 on C5 equatorial; C10 on C9 equatorial | 0.108

CC(C)(C)[C@H]1CCC[C@@H](C(F)(F)F)C1:

1: C1-C2-C5-C6 58°; C8-C9-C10-F11 -177°; C2 on C5 equatorial; C10 on C9 equatorial | 0.000
2: C1-C2-C5-C6 167°; C8-C9-C10-F11 -62° | 0.214

CC(C)(C)[C@H]1CCC[C@@H](C(N)=O)C1:

1: C1-C2-C5-C6 174°; C8-C9-C10-N11 -121°; C9-C10-N11-H31 180°; C2 on C5 equatorial; C10 on C9 equatorial | 0.000
2: C1-C2-C5-C6 56°; C8-C9-C10-N11 -40°; C9-C10-N11-H31 14°; C2 on C5 equatorial; C10 on C9 equatorial | 0.049
3: C1-C2-C5-C6 -72°; C8-C9-C10-N11 -99°; C9-C10-N11-H31 172° | 0.216
4: C1-C2-C5-C6 167°; C8-C9-C10-N11 -156°; C9-C10-N11-H31 -174° | 0.223

CC(C)(C)[C@H]1CCC[C@@H](C2CC2)C1:

1: C1-C2-C5-C6 175°; C8-C9-C10-C11 -82°; C2 on C5 equatorial; C10 on C9 equatorial | 0.000
2: C1-C2-C5-C6 59°; C8-C9-C10-C11 47°; C2 on C5 equatorial; C10 on C9 equatorial | 0.073
3: C1-C2-C5-C6 -64°; C8-C9-C10-C11 153°; C2 on C5 equatorial; C10 on C9 equatorial | 0.075
4: C1-C2-C5-C6 -54°; C8-C9-C10-C11 -82° | 0.248
5: C1-C2-C5-C6 -54°; C8-C9-C10-C11 48° | 0.303

CC(C)(C)[C@H]1CCC[C@H](C=O)C1:

1: C1-C2-C5-C6 -62°; C8-C9-C10-O11 -136°; C2 on C5 equatorial; C10 on C9 axial | 0.000
2: C1-C2-C5-C6 59°; C8-C9-C10-O11 120°; C2 on C5 equatorial; C10 on C9 axial | 0.110
3: C1-C2-C5-C6 50°; C8-C9-C10-O11 -128° | 0.188
4: C1-C2-C5-C6 42°; C8-C9-C10-O11 -2°; C2 on C5 axial; C10 on C9 equatorial | 0.198
5: C1-C2-C5-C6 -172°; C8-C9-C10-O11 120°; C2 on C5 axial; C10 on C9 equatorial | 0.205

CC(C)(C)[C@H]1CCC[C@@H](C=O)C1:

1: C1-C2-C5-C6 176°; C8-C9-C10-O11 125°; C2 on C5 equatorial; C10 on C9 equatorial | 0.000
2: C1-C2-C5-C6 49°; C8-C9-C10-O11 0° | 0.211
3: C1-C2-C5-C6 -173°; C8-C9-C10-O11 -15° | 0.224
4: C1-C2-C5-C6 -72°; C8-C9-C10-O11 -131° | 0.246